Interaction energies (calculated, gas phase, molecules kept rigid in the shapes that they have in contact, zero with the same shapes far apart, ±0.4 kJ/mol):

C=C=CCCN and NC=O, N···H:

distance (Å)  energy (kJ/mol)
1.67          -17.5
1.87          -30.4
2.07          -33.3
2.27          -31.7
2.47          -28.4
2.77          -22.9
3.07          -18.1
3.57          -12.2
4.07          -8.5
5.07          -4.4
6.07          -2.5
8.07          -1.1

O=C/C=C/F and N#Cc1ccccc1, H···N:

distance (Å)  energy (kJ/mol)
1.93          -9.1
2.13          -15.4
2.33          -16.8
2.53          -16.0
2.73          -14.4
3.03          -11.7
3.33          -9.4
3.83          -6.6
4.33          -4.8
5.33          -2.8
6.33          -1.9
8.33          -0.9

NCCCBr and CC, Br···C:

distance (Å)  energy (kJ/mol)
3.47          -5.6
3.67          -8.7
3.87          -9.4
4.07          -8.9
4.27          -8.0
4.57          -6.4
4.87          -4.9
5.37          -3.0
5.87          -1.8
6.87          -0.7
7.87          -0.3
9.87          -0.1